Calculated conformers of COC(=O)C1=C[C@H](Cc2ccccc2)C1 (isolated molecules, atoms numbered as in the SMILES, hydrogens last, machine-learned potential, ±0.4 kJ/mol):

| conformer | shape | relative energy (kJ/mol) |
| --- | --- | --- |
| 1 | C1-O2-C3-O4 0°; O2-C3-C5-C6 2°; C6-C7-C8-C9 69°; C7-C8-C9-C10 85° | 0.00 |
| 2 | C1-O2-C3-O4 0°; O2-C3-C5-C6 -178°; C6-C7-C8-C9 70°; C7-C8-C9-C10 -92° | 1.05 |
| 3 | C1-O2-C3-O4 0°; O2-C3-C5-C6 -179°; C6-C7-C8-C9 -171°; C7-C8-C9-C10 100° | 1.55 |
| 4 | C1-O2-C3-O4 0°; O2-C3-C5-C6 2°; C6-C7-C8-C9 -51°; C7-C8-C9-C10 -98° | 2.53 |
| 5 | C1-O2-C3-O4 0°; O2-C3-C5-C6 180°; C6-C7-C8-C9 -52°; C7-C8-C9-C10 -98° | 3.15 |